# Computed reaction enthalpies from bond strengths (isolated molecules, 298.15 K, bond dissociation enthalpies in kJ/mol, from a machine-learned potential, ±3 kJ/mol)

COCNC(=O)c1cccc(C(=O)OC)c1 + ammonia (N) -> CON + CNC(=O)c1cccc(C(=O)OC)c1; broken O-C in COCNC(=O)c1cccc(C(=O)OC)c1 343.1, N-H in ammonia (N) 448.6; formed O-N in CON 231.3, C-H in CNC(=O)c1cccc(C(=O)OC)c1 390.3; ΔH 791.7 - 621.6 = 170.1 kJ/mol

COCNC(=O)c1cccc(C(C)(C)C)c1 + hydrogen sulfide (S) -> COCS + CC(C)(C)c1cccc(C(N)=O)c1; broken C-N in COCNC(=O)c1cccc(C(C)(C)C)c1 395.7, S-H in hydrogen sulfide (S) 380.5; formed C-S in COCS 302.8, N-H in CC(C)(C)c1cccc(C(N)=O)c1 461.6; ΔH 776.2 - 764.4 = 11.8 kJ/mol